# Geometry, calculated (isolated molecules, Å, at the energy minimum)

20
C6H10ClNO2
C -0.256 -0.132 -0.069
C -1.767 -0.089 -0.155
H -2.137 -1.079 0.133
H -3.367 0.174 -1.553
Cl 4.297 -0.882 0.975
H -0.966 1.771 -1.989
C -2.284 0.298 -1.534
H -2.135 0.602 0.608
C 0.300 -0.409 1.250
H 2.703 0.540 -0.014
O 2.032 -0.813 2.727
H 2.424 -1.140 -0.433
H 2.991 -0.943 2.717
C 1.620 -0.567 1.478
H -1.872 -0.389 -2.272
H -0.371 -0.504 2.092
C 2.658 -0.468 0.384
H -2.342 2.331 -1.316
N -1.970 1.653 -1.967
O 0.441 0.046 -1.062

Structure: NCCC(=O)/C=C(/O)CCl

20
C6H10ClNO2
H -0.746 1.563 0.927
C 1.308 -0.212 1.033
H 3.111 -1.224 1.540
H 0.935 -0.252 2.060
H -1.442 -0.839 -1.399
Cl -2.885 3.068 0.570
O -2.211 -0.214 -1.469
N 2.950 -1.117 -0.527
H 3.754 -1.722 -0.623
H 1.851 -2.279 0.903
C -1.977 0.738 -0.574
H 2.290 -1.389 -1.244
C -0.881 0.760 0.222
C -3.084 1.746 -0.590
C 2.331 -1.303 0.783
H 1.768 0.770 0.903
H -4.022 1.243 -0.368
O -0.011 -1.226 -0.682
H -3.152 2.180 -1.584
C 0.112 -0.289 0.120

Structure: NCCC(=O)/C=C(\O)CCl

24
C7H11F2NO3
H 1.591 -0.008 -2.411
C 1.869 2.067 -2.740
C -0.372 0.233 -0.645
C -0.967 0.403 0.722
N 0.406 1.127 -1.089
H -1.551 -2.647 -1.610
O -0.663 -0.861 -1.386
F 1.123 3.178 -2.967
O -0.628 -0.054 2.996
H -0.388 -0.369 4.972
H 1.103 -0.578 4.011
C 0.033 -0.761 4.054
C 0.985 0.900 -2.398
C -0.238 -0.409 1.766
H -0.889 1.453 0.986
H 0.225 0.804 -3.176
F 2.543 1.800 -3.893
H -0.152 -1.828 3.968
H -2.022 0.133 0.758
H 2.593 2.302 -1.961
H -1.125 -2.272 0.069
O 0.579 -1.264 1.540
C -1.523 -1.866 -0.858
H -2.532 -1.482 -0.709

Structure: COC(=O)C/C(=N/CC(F)F)OC

31
C10H19NO
H 2.673 -1.463 -1.375
H -0.818 0.454 1.847
H 1.360 0.312 -1.624
N 1.044 -0.284 -0.871
H 1.345 -1.365 2.204
H -0.535 1.248 -2.110
H -2.774 -0.448 0.583
H 2.890 -0.570 0.132
C -0.650 2.110 -1.451
C -0.690 -0.063 0.890
H -2.771 1.958 -1.832
H 1.170 -3.025 -0.352
C -2.105 2.240 -1.008
C 0.847 -2.070 1.532
C 0.542 0.559 0.221
H -1.253 -1.824 1.951
H 0.739 -2.999 2.095
H -2.323 3.273 -0.740
H -1.871 -0.211 -0.914
H 1.297 2.383 -0.571
H -0.873 -2.113 0.269
C 1.723 -2.360 0.315
C 0.320 1.992 -0.274
H -0.408 2.990 -2.051
C -0.547 -1.566 1.158
C 2.161 -1.135 -0.469
H -0.030 2.608 0.556
O -2.418 1.493 0.149
H 1.319 0.625 0.996
C -1.985 0.145 0.115
H 2.622 -2.895 0.631

Structure: C1CC[C@@H]2COCCC[C@@H]2NC1